**Calculated enthalpies of isomers (gas phase, 298.15 K)**

**C19H28N4O (±1.4 kJ/mol)**

isomer: ΔH relative to the lowest isomer listed (kJ/mol)
c1nnc2c(n1)[C@@H]1[C@@H](CCC[C@H]1O[C@H]1CC[C@H]3CCCC[C@@H]3C1)N2: 0.0
c1nnc2c(n1)[C@@H]1[C@@H](CCC[C@H]1O[C@H]1CC[C@@H]3CCCC[C@@H]3C1)N2: 14.9
c1nnc2c(n1)[C@@H]1[C@H](CCC[C@@H]1O[C@@H]1CC[C@H]3CCCC[C@H]3C1)N2: 9.5
c1nnc2c(n1)[C@@H]1[C@H](CCC[C@@H]1O[C@@H]1CC[C@@H]3CCCC[C@@H]3C1)N2: 8.9

**C9H14O2S (±0.9 kJ/mol)**

C=C(C)C(=C)CO/C=C/[S@@](C)=O: 0.0
C=C(C)C(=C)CO/C=C\[S@@](C)=O: 9.5

**C14H19NO (±1.1 kJ/mol)**

CC[C@@H]1[C@@H](/C=N\O)[C@H]1[C@H](C)c1ccccc1: 0.3
CC[C@@H]1[C@@H](/C=N/O)[C@@H]1[C@@H](C)c1ccccc1: 2.9
CC[C@@H]1[C@@H](/C=N/O)[C@H]1[C@@H](C)c1ccccc1: 0.0
CC[C@@H]1[C@H](/C=N/O)[C@@H]1[C@@H](C)c1ccccc1: 9.8

**C11H17N3O4S2 (±1.3 kJ/mol)**

CS(=O)(=O)[C@@H]1[C@@H](CO)CCS[C@@H]1[C@H](O)c1ccnnn1: 0.0
CS(=O)(=O)[C@@H]1[C@@H](CO)CCS[C@@H]1[C@@H](O)c1ccnnn1: 5.3

**C8H9BN6O4 (±3 kJ/mol)**

Cc1[nH]nc(C(=O)c2n[nH]c(/C=N\O)n2)c1B(O)O: 28.9
NC(=O)c1ccc(N(CB(O)O)c2nnno2)nc1: 0.0

**C12H9F2NO2 (±3 kJ/mol)**

N#Cc1ccc(CC(=O)/C=C(\O)C(F)F)cc1: 4.8
N#Cc1ccc(CC(=O)C(=O)CC(F)F)cc1: 8.3
O=C(Cc1ccoc1)c1ccc(C(F)F)cn1: 52.5
O=C(Nc1ccoc1)c1ccccc1C(F)F: 0.0